# Conformers, computed (gas phase, atoms numbered as in the SMILES, hydrogens last, from a machine-learned potential, ±0.1 kcal/mol)

## Fc1ccc([C@@H]2C=C2S)cc1

| conformer | shape | ΔE (kcal/mol) |
| --- | --- | --- |
| 1 | C4-C5-C6-C7 -151°; C7-C8-S9-H16 -178° | 0.00 |
| 2 | C4-C5-C6-C7 121°; C7-C8-S9-H16 -2° | 3.17 |

## N#CC1=C[C@@H]1S

| conformer | shape | ΔE (kcal/mol) |
| --- | --- | --- |
| 1 | C4-C5-S6-H9 -149° | 0.00 |
| 2 | C4-C5-S6-H9 -31° | 0.30 |
| 3 | C4-C5-S6-H9 91° | 0.42 |

## N#CC1=C[C@@H]1c1ccncc1

| conformer | shape | ΔE (kcal/mol) |
| --- | --- | --- |
| 1 | C4-C5-C6-C7 -32° | 0.00 |
| 2 | C4-C5-C6-C7 62° | 2.62 |

## N#C[C@@H]1C=C1Cc1ccccc1

| conformer | shape | ΔE (kcal/mol) |
| --- | --- | --- |
| 1 | C4-C5-C6-C7 129°; C5-C6-C7-C8 91° | 0.00 |
| 2 | C4-C5-C6-C7 2°; C5-C6-C7-C8 91° | 0.03 |
| 3 | C4-C5-C6-C7 -116°; C5-C6-C7-C8 84° | 0.50 |

## N#CCC1=C[C@@H]1C#N

| conformer | shape | ΔE (kcal/mol) |
| --- | --- | --- |
| 1 | C2-C3-C4-C5 -7° | 0.00 |
| 2 | C2-C3-C4-C5 -125° | 0.48 |
| 3 | C2-C3-C4-C5 130° | 1.80 |

## N#CCC1=C[C@@H]1C1CCC1

| conformer | shape | ΔE (kcal/mol) |
| --- | --- | --- |
| 1 | C2-C3-C4-C5 1°; C5-C6-C7-C8 -156° | 0.00 |
| 2 | C2-C3-C4-C5 1°; C5-C6-C7-C8 81° | 0.03 |
| 3 | C2-C3-C4-C5 0°; C5-C6-C7-C8 -38° | 0.12 |
| 4 | C2-C3-C4-C5 125°; C5-C6-C7-C8 -156° | 0.16 |
| 5 | C2-C3-C4-C5 -125°; C5-C6-C7-C8 -156° | 0.61 |